Calculated bonds broken and formed (gas phase, 298.15 K, bond dissociation enthalpies in kJ/mol, ±2 kJ/mol):

FC(F)(F)C1CCCc2nsnc21 + C (methane) -> CC(F)(F)F + C1CCc2nsnc2C1: ΔH -3 kJ/mol
  broken: C-C in FC(F)(F)C1CCCc2nsnc21 356, C-H in C (methane) 438
  formed: C-C in CC(F)(F)F 430, C-H in C1CCc2nsnc2C1 367

C=CCC(N)(O)C#CC + O (water) -> C=CO (vinyl alcohol) + CC#CC(C)(N)O: ΔH 35 kJ/mol
  broken: C-C in C=CCC(N)(O)C#CC 433, O-H in O (water) 496
  formed: C-O in C=CO (vinyl alcohol) 459, C-H in CC#CC(C)(N)O 435

O=C(O)c1ccc2c([N+](=O)[O-])c[nH]c2c1 + C (methane) -> COC(=O)c1ccc2c([N+](=O)[O-])c[nH]c2c1 + [H][H] (hydrogen): ΔH 94 kJ/mol
  broken: O-H in O=C(O)c1ccc2c([N+](=O)[O-])c[nH]c2c1 459, C-H in C (methane) 438
  formed: O-C in COC(=O)c1ccc2c([N+](=O)[O-])c[nH]c2c1 368, H-H in [H][H] (hydrogen) 435

NCc1cnc(Cl)cn1 + F (hydrogen fluoride) -> NCc1cnc(F)cn1 + Cl (hydrogen chloride): ΔH 3 kJ/mol
  broken: C-Cl in NCc1cnc(Cl)cn1 384, F-H in F (hydrogen fluoride) 570
  formed: C-F in NCc1cnc(F)cn1 520, Cl-H in Cl (hydrogen chloride) 431